Computed bonds broken and formed (isolated molecules, 298.15 K, bond dissociation enthalpies in kcal/mol, ±0.5 kcal/mol)

C=COCC=CC(F)F + hydrogen chloride (Cl) → FC(F)C=CCl + methyl vinyl ether (C=COC)
Broken: C-C in C=COCC=CC(F)F 99.8, Cl-H in hydrogen chloride (Cl) 103.0
Formed: C-Cl in FC(F)C=CCl 94.4, C-H in methyl vinyl ether (C=COC) 98.5
ΔH = 202.8 - 192.9 = 9.9 kcal/mol